Conformers (computed, isolated molecules, atoms numbered as in the SMILES, hydrogens last, machine-learned potential, ±0.4 kJ/mol)

CS(=O)(=O)[N@@]1C[C@H]1N:

conformer	shape	ΔE (kJ/mol)
1	C1-S2-N5-C6 106°; C6-C7-N8-H15 28°	0.0
2	C1-S2-N5-C6 -159°; C6-C7-N8-H15 162°; hydrogen bond N8-H···O4 2.12 Å	6.3
3	C1-S2-N5-C6 -149°; C6-C7-N8-H15 -106°; hydrogen bond N8-H···O4 2.18 Å	10.7
4	C1-S2-N5-C6 93°; C6-C7-N8-H15 18°; hydrogen bond N8-H···O3 2.29 Å	18.7

16
CS(=O)(=O)[N@@]1C[C@H]1N conformer 1, 0.0 kJ/mol
C 1.8703 -0.0866 -1.5379
S 0.2108 0.1997 -1.0346
O -0.6758 -0.4139 -1.9713
O 0.0693 1.6025 -0.7525
N 0.1532 -0.7067 0.3466
C 0.1672 0.0151 1.6402
C -1.1009 -0.5674 1.1842
N -2.1916 0.2600 0.8485
H 2.0136 0.4834 -2.4526
H 2.5381 0.2705 -0.7594
H 2.0000 -1.1490 -1.7152
H 0.2458 1.0932 1.5809
H 0.7562 -0.4690 2.4047
H -1.3934 -1.5340 1.5656
H -1.8944 1.1675 0.5164
H -2.7683 -0.1653 0.1363

16
CS(=O)(=O)[N@@]1C[C@H]1N conformer 2, 6.3 kJ/mol
C 0.9422 -1.7951 -0.8056
S -0.3352 -0.6199 -1.0824
O -0.5147 -0.4397 -2.4851
O -1.4763 -1.0002 -0.2919
N 0.3945 0.7389 -0.4974
C -0.5480 1.8260 -0.1270
C 0.2058 1.1760 0.9493
N -0.4352 0.4394 1.9618
H 1.1371 -1.8578 0.2616
H 0.5687 -2.7448 -1.1796
H 1.8253 -1.4822 -1.3527
H -1.6018 1.5808 -0.1817
H -0.2698 2.7993 -0.5014
H 1.1148 1.6549 1.2825
H 0.2053 -0.1745 2.4423
H -1.2128 -0.1010 1.6074

16
CS(=O)(=O)[N@@]1C[C@H]1N conformer 3, 10.7 kJ/mol
C 0.7328 0.2944 1.9897
S -0.4316 -0.6726 1.1010
O -0.5661 -1.9551 1.7063
O -1.6168 0.1141 0.8904
N 0.4068 -0.8928 -0.3171
C -0.4429 -1.0184 -1.5316
C 0.4155 0.1718 -1.3398
N -0.0500 1.4830 -1.0318
H 0.8860 1.2209 1.4422
H 0.2917 0.4844 2.9647
H 1.6513 -0.2762 2.0854
H -1.5043 -0.8704 -1.3801
H -0.1542 -1.8269 -2.1864
H 1.3649 0.1920 -1.8572
H 0.0182 2.0743 -1.8466
H -1.0014 1.4775 -0.6891

16
CS(=O)(=O)[N@@]1C[C@H]1N conformer 4, 18.7 kJ/mol
C -2.2973 -0.6488 -0.3775
S -0.6105 -1.0217 -0.0457
O -0.4328 -1.0276 1.3812
O -0.2210 -2.1588 -0.8081
N 0.1021 0.3097 -0.7334
C 0.3627 1.4713 0.1556
C 1.4858 0.6498 -0.3570
N 2.2523 -0.2436 0.4388
H -2.8752 -1.4627 0.0526
H -2.5533 0.2915 0.1023
H -2.4358 -0.5984 -1.4522
H 0.1156 1.3319 1.2000
H 0.1100 2.4246 -0.2860
H 2.0433 1.0233 -1.2047
H 1.7915 -0.4871 1.3051
H 3.1628 0.1466 0.6292

CS(=O)(=O)[N@@]1C[C@@H]1c1ccc([N+](=O)[O-])cc1:

conformer	shape	ΔE (kJ/mol)
1	C1-S2-N5-C6 -166°; C6-C7-C8-C9 130°; C10-C11-N12-O13 -178°	0.0
2	C1-S2-N5-C6 98°; C6-C7-C8-C9 -111°; C10-C11-N12-O13 0°	3.6

CS(=O)(=O)[N@@]1C[C@H]1c1ccccc1:

conformer	shape	ΔE (kJ/mol)
1	C1-S2-N5-C6 102°; C6-C7-C8-C9 -34°	0.0
2	C1-S2-N5-C6 -147°; C6-C7-C8-C9 -8°	2.3
3	C1-S2-N5-C6 -33°; C6-C7-C8-C9 143°	10.3